## Bond strengths, calculated (gas phase, 298.15 K, machine-learned potential, ±0.5 kcal/mol)

### C=CCC=NCC=C

bond	radicals formed	bond dissociation enthalpy (kcal/mol)
C-N	C=CCC=[N] + [CH2]C=C (allyl radical)	60.2
C-C	[CH2]C=C (allyl radical) + [CH]=NCC=C	75.4
C-H	C=C[CH]N=CCC=C + [H] (hydrogen atom)	77.3
C-H	C=C[CH]C=NCC=C + [H] (hydrogen atom)	77.5
C-C	[CH2]N=CCC=C + [CH]=C (vinyl radical)	88.6
C-C	[CH]=C (vinyl radical) + [CH2]C=NCC=C	89.2
C-H	C=CC[C]=NCC=C + [H] (hydrogen atom)	97.7
C-H	C=[C]CC=NCC=C + [H] (hydrogen atom)	108.5
C-H	C=[C]CN=CCC=C + [H] (hydrogen atom)	108.8
C-H	[CH]=CCN=CCC=C + [H] (hydrogen atom)	111.2
C-H	[CH]=CCC=NCC=C + [H] (hydrogen atom)	111.2

### C=CCC=NCCC

bond	radicals formed	bond dissociation enthalpy (kcal/mol)
C-C	[CH2]C=C (allyl radical) + [CH]=NCCC	75.2
C-N	C=CCC=[N] + [CH2]CC	75.7
C-C	[CH2]N=CCC=C + [CH2]C (ethyl radical)	78.0
C-H	C=C[CH]C=NCCC + [H] (hydrogen atom)	80.0
C-H	C=CCC=N[CH]CC + [H] (hydrogen atom)	86.6
C-C	[CH]=C (vinyl radical) + [CH2]C=NCCC	89.1
C-C	[CH2]CN=CCC=C + [CH3] (methyl radical)	90.4
C-H	C=CC[C]=NCCC + [H] (hydrogen atom)	97.6
C-H	C=CCC=NC[CH]C + [H] (hydrogen atom)	100.0
C-H	[CH2]CCN=CCC=C + [H] (hydrogen atom)	101.5
C-H	C=[C]CC=NCCC + [H] (hydrogen atom)	108.6
C-H	[CH]=CCC=NCCC + [H] (hydrogen atom)	111.2

### C=CCC=NCS

bond	radicals formed	bond dissociation enthalpy (kcal/mol)
C-S	[CH2]N=CCC=C + [SH] (sulfanyl radical)	62.7
C-N	C=CCC=[N] + [CH2]S	68.5
C-C	[CH2]C=C (allyl radical) + [CH]=NCS	76.3
C-H	C=C[CH]C=NCS + [H] (hydrogen atom)	77.3
C-H	C=CCC=N[CH]S + [H] (hydrogen atom)	82.3
S-H	C=CCC=NC[S] + [H] (hydrogen atom)	87.4
C-C	[CH]=C (vinyl radical) + [CH2]C=NCS	88.8
C-H	C=CC[C]=NCS + [H] (hydrogen atom)	98.3
C-H	C=[C]CC=NCS + [H] (hydrogen atom)	108.2
C-H	[CH]=CCC=NCS + [H] (hydrogen atom)	111.3